Molecules relaxed and distorted, computed positions (Å). Atoms in the order of the SMILES, hydrogens last

# CC(C)(C)[C@@H](Cl)Cc1ccc(C#N)cc1

54.2 kcal/mol higher:
31
positions
C -0.185 -3.069 1.642
C 0.724 -1.998 1.162
C 1.740 -1.637 2.178
C 1.462 -2.625 -0.073
C -0.067 -0.780 0.580
Cl -1.139 -0.064 1.972
C 0.763 0.375 0.043
C -0.013 1.454 -0.675
C -0.259 2.684 -0.141
C -1.071 3.512 -0.756
C -1.714 3.278 -1.990
C -2.477 4.349 -2.646
N -3.181 5.013 -3.125
C -1.454 2.016 -2.548
C -0.659 1.159 -1.885
H -1.033 -3.230 0.938
H 0.292 -3.883 1.972
H -0.781 -2.674 2.590
H 1.240 -1.163 3.100
H 2.227 -2.476 2.534
H 2.426 -0.900 1.909
H 2.274 -2.043 -0.480
H 0.730 -2.864 -0.884
H 1.769 -3.560 0.277
H -0.791 -1.123 -0.219
H 1.452 -0.123 -0.870
H 1.379 0.764 0.802
H 0.121 2.856 0.858
H -1.316 4.532 -0.354
H -1.967 1.763 -3.544
H -0.439 0.146 -2.442

Relaxed:
31
positions
C -0.290 -3.007 1.688
C 0.697 -1.981 1.131
C 1.705 -1.597 2.210
C 1.431 -2.623 -0.051
C -0.082 -0.759 0.608
Cl -1.083 -0.017 1.913
C 0.767 0.349 -0.011
C -0.064 1.394 -0.701
C -0.299 2.635 -0.114
C -1.091 3.583 -0.745
C -1.663 3.291 -1.984
C -2.484 4.266 -2.643
N -3.147 5.053 -3.174
C -1.436 2.052 -2.585
C -0.639 1.118 -1.942
H -1.028 -3.284 0.933
H 0.246 -3.910 1.983
H -0.818 -2.622 2.557
H 1.211 -1.117 3.055
H 2.208 -2.493 2.574
H 2.469 -0.921 1.827
H 2.246 -2.001 -0.418
H 0.748 -2.823 -0.879
H 1.860 -3.574 0.263
H -0.811 -1.107 -0.124
H 1.438 -0.105 -0.741
H 1.380 0.808 0.764
H 0.136 2.857 0.851
H -1.272 4.544 -0.286
H -1.879 1.833 -3.546
H -0.459 0.159 -2.414

# O=C(O)CC(=O)OOc1ccccc1

Relaxed:
22
positions
O -0.446 2.511 -0.981
C -1.642 2.630 -0.985
O -2.271 3.784 -1.255
C -2.636 1.540 -0.678
C -1.965 0.189 -0.625
O -1.826 -0.564 -1.534
O -1.545 -0.022 0.659
O -1.017 -1.345 0.798
C 0.366 -1.338 0.721
C 0.943 -2.551 1.081
C 2.321 -2.682 1.018
C 3.113 -1.611 0.609
C 2.512 -0.412 0.258
C 1.127 -0.258 0.306
H -1.586 4.442 -1.428
H -3.118 1.778 0.269
H -3.394 1.516 -1.456
H 0.311 -3.367 1.402
H 2.777 -3.622 1.295
H 4.187 -1.715 0.565
H 3.116 0.423 -0.064
H 0.669 0.675 0.022

189.1 kcal/mol higher:
22
positions
O -0.453 2.652 -1.024
C -1.675 2.518 -0.824
O -2.394 3.804 -1.176
C -2.720 1.582 -0.755
C -1.924 0.221 -0.716
O -1.896 -0.480 -1.498
O -1.710 -0.072 0.569
O -0.974 -1.265 0.771
C 0.358 -1.360 0.740
C 0.976 -2.522 0.937
C 2.337 -2.701 0.913
C 3.255 -1.592 0.714
C 2.906 -0.432 0.352
C 1.246 -0.250 0.369
H -1.738 4.521 -1.426
H -3.128 1.863 0.309
H -3.344 1.563 -1.520
H 0.450 -3.180 1.313
H 2.790 -3.596 1.254
H 4.193 -1.495 0.570
H 3.041 0.670 -0.004
H 0.556 0.552 0.094